## Enthalpies of homolysis (computed, isolated molecules, 298.15 K, from a machine-learned potential, ±0.02 eV)

### CC(C)(C)c1nccc(-c2ccccc2)n1

bond,radicals formed,enthalpy of homolysis (eV)
C-C,[CH3] (methyl radical) + C[C](C)c1nccc(-c2ccccc2)n1,3.291
C-C,C[C](C)C (tert-butyl radical) + [c]1nccc(-c2ccccc2)n1,4.278
C-C,CC(C)(C)c1n[c]ccn1 + [c]1ccccc1 (phenyl radical),4.934
C-H,[CH2]C(C)(C)c1nccc(-c2ccccc2)n1 + [H] (hydrogen atom),4.463
C-H,CC(C)(C)c1n[c]cc(-c2ccccc2)n1 + [H] (hydrogen atom),4.598
C-H,CC(C)(C)c1nc[c]c(-c2ccccc2)n1 + [H] (hydrogen atom),4.902
C-H,CC(C)(C)c1nccc(-c2[c]cccc2)n1 + [H] (hydrogen atom),4.836
C-H,CC(C)(C)c1nccc(-c2c[c]ccc2)n1 + [H] (hydrogen atom),4.885
C-H,CC(C)(C)c1nccc(-c2cc[c]cc2)n1 + [H] (hydrogen atom),4.895

### CC(C)(C)c1nccc(Br)n1

bond,radicals formed,enthalpy of homolysis (eV)
C-C,[CH3] (methyl radical) + C[C](C)c1nccc(Br)n1,3.249
C-C,C[C](C)C (tert-butyl radical) + Brc1ccn[c]n1,4.330
C-Br,CC(C)(C)c1n[c]ccn1 + [Br] (bromine atom),3.311
C-H,[CH2]C(C)(C)c1nccc(Br)n1 + [H] (hydrogen atom),4.434
C-H,CC(C)(C)c1n[c]cc(Br)n1 + [H] (hydrogen atom),4.618
C-H,CC(C)(C)c1nc[c]c(Br)n1 + [H] (hydrogen atom),5.019

### CC(C)(C)c1nccc(CO)n1

bond,radicals formed,enthalpy of homolysis (eV)
C-C,[CH3] (methyl radical) + C[C](C)c1nccc(CO)n1,3.277
C-C,C[C](C)C (tert-butyl radical) + OCc1ccn[c]n1,4.312
C-C,CC(C)(C)c1n[c]ccn1 + [CH2]O,4.206
C-O,[CH2]c1ccnc(C(C)(C)C)n1 + [OH] (hydroxyl radical),3.716
C-H,[CH2]C(C)(C)c1nccc(CO)n1 + [H] (hydrogen atom),4.447
C-H,CC(C)(C)c1n[c]cc(CO)n1 + [H] (hydrogen atom),4.621
C-H,CC(C)(C)c1nc[c]c(CO)n1 + [H] (hydrogen atom),4.972
C-H,CC(C)(C)c1nccc([CH]O)n1 + [H] (hydrogen atom),3.432
O-H,CC(C)(C)c1nccc(C[O])n1 + [H] (hydrogen atom),4.625

### CC(C)(C)c1nccc(O)n1

bond,radicals formed,enthalpy of homolysis (eV)
C-C,[CH3] (methyl radical) + C[C](C)c1nccc(O)n1,3.277
C-C,C[C](C)C (tert-butyl radical) + Oc1ccn[c]n1,4.286
C-O,CC(C)(C)c1n[c]ccn1 + [OH] (hydroxyl radical),5.002
C-H,[CH2]C(C)(C)c1nccc(O)n1 + [H] (hydrogen atom),4.439
C-H,CC(C)(C)c1n[c]cc(O)n1 + [H] (hydrogen atom),4.645
C-H,CC(C)(C)c1nc[c]c(O)n1 + [H] (hydrogen atom),5.041
O-H,CC(C)(C)c1nccc([O])n1 + [H] (hydrogen atom),4.442

### CC(C)(C)c1nccc([N+](=O)[O-])n1

bond,radicals formed,enthalpy of homolysis (eV)
C-C,[CH3] (methyl radical) + C[C](C)c1nccc([N+](=O)[O-])n1,3.232
C-C,C[C](C)C (tert-butyl radical) + O=[N+]([O-])c1ccn[c]n1,4.390
C-H,[CH2]C(C)(C)c1nccc([N+](=O)[O-])n1 + [H] (hydrogen atom),4.436
C-H,CC(C)(C)c1n[c]cc([N+](=O)[O-])n1 + [H] (hydrogen atom),4.641
C-H,CC(C)(C)c1nc[c]c([N+](=O)[O-])n1 + [H] (hydrogen atom),5.070
C-N,CC(C)(C)c1n[c]ccn1 + O=[N+][O-],2.760

### CC(C)c1ccnc(C=O)n1

bond,radicals formed,enthalpy of homolysis (eV)
C-C,[CH3] (methyl radical) + C[CH]c1ccnc(C=O)n1,3.366
C-C,C[CH]C (isopropyl radical) + O=Cc1n[c]ccn1,4.282
C-C,CC(C)c1ccn[c]n1 + [CH]=O (formyl radical),3.945
C-H,[CH2]C(C)c1ccnc(C=O)n1 + [H] (hydrogen atom),4.434
C-H,C[C](C)c1ccnc(C=O)n1 + [H] (hydrogen atom),3.720
C-H,CC(C)c1[c]cnc(C=O)n1 + [H] (hydrogen atom),4.959
C-H,CC(C)c1c[c]nc(C=O)n1 + [H] (hydrogen atom),4.630
C-H,CC(C)c1ccnc([C]=O)n1 + [H] (hydrogen atom),3.954

### CC(C)c1ccnc(CN)n1

bond,radicals formed,enthalpy of homolysis (eV)
C-C,[CH3] (methyl radical) + C[CH]c1ccnc(CN)n1,3.370
C-C,C[CH]C (isopropyl radical) + NCc1n[c]ccn1,4.246
C-C,CC(C)c1ccn[c]n1 + [CH2]N,4.093
C-N,[CH2]c1nccc(C(C)C)n1 + [NH2] (amino radical),3.312
C-H,[CH2]C(C)c1ccnc(CN)n1 + [H] (hydrogen atom),4.442
C-H,C[C](C)c1ccnc(CN)n1 + [H] (hydrogen atom),3.756
C-H,CC(C)c1[c]cnc(CN)n1 + [H] (hydrogen atom),4.958
C-H,CC(C)c1c[c]nc(CN)n1 + [H] (hydrogen atom),4.607
C-H,CC(C)c1ccnc([CH]N)n1 + [H] (hydrogen atom),3.320
N-H,CC(C)c1ccnc(C[NH])n1 + [H] (hydrogen atom),4.328

### CC(C)c1ccnc(Cc2ccccc2)n1

bond,radicals formed,enthalpy of homolysis (eV)
C-C,[CH3] (methyl radical) + C[CH]c1ccnc(Cc2ccccc2)n1,3.377
C-C,C[CH]C (isopropyl radical) + [c]1ccnc(Cc2ccccc2)n1,4.261
C-C,CC(C)c1ccn[c]n1 + [CH2]c1ccccc1 (benzyl radical),3.892
C-C,[CH2]c1nccc(C(C)C)n1 + [c]1ccccc1 (phenyl radical),4.062
C-H,[CH2]C(C)c1ccnc(Cc2ccccc2)n1 + [H] (hydrogen atom),4.439
C-H,C[C](C)c1ccnc(Cc2ccccc2)n1 + [H] (hydrogen atom),3.758
C-H,CC(C)c1[c]cnc(Cc2ccccc2)n1 + [H] (hydrogen atom),4.954
C-H,CC(C)c1c[c]nc(Cc2ccccc2)n1 + [H] (hydrogen atom),4.611
C-H,CC(C)c1ccnc([CH]c2ccccc2)n1 + [H] (hydrogen atom),3.579
C-H,CC(C)c1ccnc(Cc2[c]cccc2)n1 + [H] (hydrogen atom),4.901
C-H,CC(C)c1ccnc(Cc2c[c]ccc2)n1 + [H] (hydrogen atom),4.876
C-H,CC(C)c1ccnc(Cc2cc[c]cc2)n1 + [H] (hydrogen atom),4.891